**Calculated enthalpies of isomers of C10H11N (gas phase, 298.15 K, ±0.02 eV)**

| isomer | relative enthalpy (eV) |
| --- | --- |
| Cc1ccc(C=C=CN)cc1 | 0.000 |
| C=Cc1ccncc1C1CC1 | 0.076 |
| C#CCCCc1ccncc1 | 0.347 |